Conformers of CC(C)[C@H]1C[C@@H]1S(=O)(=O)c1ccnc2c1CCC2, computed (isolated molecules, atoms numbered as in the SMILES, hydrogens last, ±0.4 kJ/mol)

conformer: shape | ΔE (kJ/mol)
- 1: C1-C2-C4-C5 85°; C5-C6-S7-O8 -36°; C6-S7-C10-C11 -90° | 0.0
- 2: C1-C2-C4-C5 84°; C5-C6-S7-O8 99°; C6-S7-C10-C11 -84° | 0.3
- 3: C1-C2-C4-C5 -150°; C5-C6-S7-O8 -163°; C6-S7-C10-C11 -107° | 1.4
- 4: C1-C2-C4-C5 -153°; C5-C6-S7-O8 107°; C6-S7-C10-C11 109° | 2.8